# Reaction thermochemistry (computed, gas phase, 298.15 K, ±0.9 kcal/mol)

| reaction | ΔH (kcal/mol) | Gibbs energy of reaction (kcal/mol) |
| --- | --- | --- |
| Cc1ncno1 + ClCl (chlorine) → ClCc1ncno1 + Cl (hydrogen chloride) | -22.1 | -21.4 |
| Cc1ncno1 + ClCl (chlorine) → Cc1nc(Cl)no1 + Cl (hydrogen chloride) | -25.6 | -25.2 |
| Cc1ncno1 + O[N+](=O)[O-] (nitric acid) → Cc1nc([N+](=O)[O-])no1 + O (water) | -17.9 | -16.9 |
| c1ccc(Cc2cc3ccccc3[nH]2)cc1 + ClCl (chlorine) → Clc1ccc2cc(Cc3ccccc3)[nH]c2c1 + Cl (hydrogen chloride) | -29.6 | -29.0 |
| c1ccc(Cc2cc3ccccc3[nH]2)cc1 + ClCl (chlorine) → ClC(c1ccccc1)c1cc2ccccc2[nH]1 + Cl (hydrogen chloride) | -28.4 | -27.8 |
| c1ccc(Cc2cc3ccccc3[nH]2)cc1 + O[N+](=O)[O-] (nitric acid) → O=[N+]([O-])c1cccc2cc(Cc3ccccc3)[nH]c12 + O (water) | -34.3 | -32.3 |
| c1ccc(Cc2cc3ccccc3[nH]2)cc1 + ClCl (chlorine) → Clc1cccc2[nH]c(Cc3ccccc3)cc12 + Cl (hydrogen chloride) | -30.5 | -29.8 |
| c1ccc(Cc2cc3ccccc3[nH]2)cc1 + O[N+](=O)[O-] (nitric acid) → O=[N+]([O-])c1ccc(Cc2cc3ccccc3[nH]2)cc1 + O (water) | -30.4 | -28.8 |
| c1ccc(Cc2cc3ccccc3[nH]2)cc1 + C (methane) → Cc1cc2ccccc2[nH]1 + Cc1ccccc1 (toluene) | 3.1 | -0.4 |